Reaction energies (computed, isolated molecules, 298.15 K, ±0.03 eV):

reaction: type | ΔH (eV) | Gibbs energy of reaction (eV)
COC1CCC(NC(C)=O)C1 + chlorine (ClCl) = CC(=O)NC1CCC(OCCl)C1 + hydrogen chloride (Cl): chlorination of a saturated carbon | -1.403 | -1.361
COC1CCC(NC(C)=O)C1 + methane (C) = ethane (CC) + COC1CCC(NC=O)C1: exchange of groups with methane | 0.358 | 0.363